# Conformers, computed (gas phase, atoms numbered as in the SMILES, hydrogens last, from a machine-learned potential, ±0.1 kcal/mol)

## CC(C)/C=C\[C@@H](O)C(C)(C)C

conformer  shape                                                                     energy above the lowest (kcal/mol)
1          C1-C2-C4-C5 114°; C4-C5-C6-O7 129°; C5-C6-O7-H22 -49°; C5-C6-C8-C9 62°    0.00
2          C1-C2-C4-C5 120°; C4-C5-C6-O7 126°; C5-C6-O7-H22 44°; C5-C6-C8-C9 -61°    1.30
3          C1-C2-C4-C5 124°; C4-C5-C6-O7 72°; C5-C6-O7-H22 26°; C5-C6-C8-C9 176°     1.63
4          C1-C2-C4-C5 105°; C4-C5-C6-O7 -29°; C5-C6-O7-H22 -168°; C5-C6-C8-C9 176°  2.48

## O=C[C@@H](Cc1ccc(Cl)cc1)c1ccco1

conformer  shape                                                                    energy above the lowest (kcal/mol)
1          O1-C2-C3-C4 5°; C2-C3-C4-C5 -175°; C3-C4-C5-C6 -87°; C2-C3-C12-C13 119°  0.00
2          O1-C2-C3-C4 12°; C2-C3-C4-C5 77°; C3-C4-C5-C6 88°; C2-C3-C12-C13 -28°    0.58
3          O1-C2-C3-C4 97°; C2-C3-C4-C5 -176°; C3-C4-C5-C6 89°; C2-C3-C12-C13 117°  0.80
4          O1-C2-C3-C4 -18°; C2-C3-C4-C5 -74°; C3-C4-C5-C6 94°; C2-C3-C12-C13 -35°  0.98
5          O1-C2-C3-C4 -11°; C2-C3-C4-C5 -76°; C3-C4-C5-C6 95°; C2-C3-C12-C13 110°  1.09